Reaction energies, computed (isolated molecules, 298.15 K, ±2 to 5 kJ/mol)

reaction: ΔH (kJ/mol)
- O=C(CO)C1CC1 + hydroxylamine, NO ⇌ OCC(=NO)C1CC1 + water, O: -22.0
- O=C(CO)C1CC1 + methylamine, CN ⇌ CN=C(CO)C1CC1 + water, O: 7.2
- O=C(CO)C1CC1 + hydrogen, [H][H] ⇌ OCC(O)C1CC1: -46.7
- O=C(CO)C1CC1 + chlorine, ClCl ⇌ O=C(CO)C1CC1Cl + hydrogen chloride, Cl: -112.8
- O=C(CO)C1CC1 + water, O ⇌ OCC(O)(O)C1CC1: -13.1
- O=C(CO)C1CC1 + hydrogen, [H][H] ⇌ CC(C)C(=O)CO: -143.2
- O=C(CO)C1CC1 + methane, C ⇌ acetylcyclopropane, CC(=O)C1CC1 + methanol, CO: 30.1
- O=C(CO)C1CC1 + hydrogen cyanide, C#N ⇌ N#CC(O)(CO)C1CC1: -31.4
- COC1CC(C(C)C)CCC1=O + water, O ⇌ COC1CC(C(C)C)CCC1(O)O: -40.1
- COC1CC(C(C)C)CCC1=O + chlorine, ClCl ⇌ COC1CC(C(C)CCl)CCC1=O + hydrogen chloride, Cl: -120.9
- COC1CC(C(C)C)CCC1=O + methane, C ⇌ ethane, CC + CCC1CCC(=O)C(OC)C1: 12.5
- COC1CC(C(C)C)CCC1=O + hydrogen cyanide, C#N ⇌ COC1CC(C(C)C)CCC1(O)C#N: -64.6
- COC1CC(C(C)C)CCC1=O + hydrogen, [H][H] ⇌ COC1CC(C(C)C)CCC1O: -67.7
- COC1CC(C(C)C)CCC1=O + chlorine, ClCl ⇌ COC1CC(C(C)(C)Cl)CCC1=O + hydrogen chloride, Cl: -139.8
- COC1CC(C(C)C)CCC1=O + methylamine, CN ⇌ CN=C1CCC(C(C)C)CC1OC + water, O: -2.2
- COC1CC(C(C)C)CCC1=O + methanol, CO ⇌ COC1CC(C(C)C)CCC1(O)OC: -48.2
- CCCC(COC(C)=O)N(C)C + water, O ⇌ acetic acid, CC(=O)O + CCCC(CO)N(C)C: 5.4
- CCCC(COC(C)=O)N(C)C + chlorine, ClCl ⇌ CCCC(COC(=O)CCl)N(C)C + hydrogen chloride, Cl: -96.2
- CCCC(COC(C)=O)N(C)C + methane, C ⇌ CC(=O)OCC(C)N(C)C + propane, CCC: 9.5
- CCCC(COC(C)=O)N(C)C + methane, C ⇌ ethane, CC + CCC(COC(C)=O)N(C)C: 11.8
- CCCC(COC(C)=O)N(C)C + chlorine, ClCl ⇌ CC(=O)OCC(CCCCl)N(C)C + hydrogen chloride, Cl: -125.0
- O=CC=COCC(=O)O + methane, C ⇌ C=COCC(=O)O + acetaldehyde, CC=O: 32.9
- O=CC=COCC(=O)O + hydrogen bromide, Br ⇌ O=CCC(Br)OCC(=O)O: -53.1
- O=CC=COCC(=O)O + water, O ⇌ O=CCC(O)OCC(=O)O: -50.9
- O=CC=COCC(=O)O + methane, C ⇌ acetic acid, CC(=O)O + COC=CC=O: -2.5
- O=CC=COCC(=O)O + methylamine, CN ⇌ CN=CC=COCC(=O)O + water, O: -14.1
- O=CC=COCC(=O)O + 1,3-butadiene, C=CC=C ⇌ O=CC1CC=CCC1OCC(=O)O: -144.7
- O=CC=COCC(=O)O + hydrogen chloride, Cl ⇌ O=CCC(Cl)OCC(=O)O: -45.8
- O=CC=COCC(=O)O + methanol, CO ⇌ COC(O)C=COCC(=O)O: -27.1
- CC(C)COC(=O)CC#N + chlorine, ClCl ⇌ CC(C)COC(=O)C(Cl)C#N + hydrogen chloride, Cl: -82.5
- CC(C)COC(=O)CC#N + methane, C ⇌ isobutane, CC(C)C + COC(=O)CC#N: 25.4
- CC(C)COC(=O)CC#N + water, O ⇌ CC(C)COC(=O)CC(N)=O: -89.9
- CC(C)COC(=O)CC#N + methane, C ⇌ propane, CCC + CCOC(=O)CC#N: 19.8
- CC(C)COC(=O)CC#N + water, O ⇌ CC(C)CO + N#CCC(=O)O: 25.4
- CC(C)COC(=O)CC#N + chlorine, ClCl ⇌ CC(CCl)COC(=O)CC#N + hydrogen chloride, Cl: -120.0
- CN(C)CN=Cc1ccc(N)cc1 + chlorine, ClCl ⇌ CN(C)CN=Cc1ccc(N)cc1Cl + hydrogen chloride, Cl: -119.6
- CN(C)CN=Cc1ccc(N)cc1 + hydrogen, [H][H] ⇌ CN(C)CNCc1ccc(N)cc1: -71.0
- CN(C)CN=Cc1ccc(N)cc1 + chlorine, ClCl ⇌ CN(C)CN=Cc1ccc(N)c(Cl)c1 + hydrogen chloride, Cl: -127.3
- CN(C)CN=Cc1ccc(N)cc1 + nitric acid, O[N+](=O)[O-] ⇌ CN(C)CN=Cc1ccc(N)cc1[N+](=O)[O-] + water, O: -110.8
- CN(C)CN=Cc1ccc(N)cc1 + chlorine, ClCl ⇌ CN(CCl)CN=Cc1ccc(N)cc1 + hydrogen chloride, Cl: -140.5
- CN(C)CN=Cc1ccc(N)cc1 + methane, C ⇌ C=NCN(C)C + Cc1ccc(N)cc1: 51.6
- CN(C)CN=Cc1ccc(N)cc1 + chlorine, ClCl ⇌ CN(C)C(Cl)N=Cc1ccc(N)cc1 + hydrogen chloride, Cl: -154.3
- CN(C)CN=Cc1ccc(N)cc1 + nitric acid, O[N+](=O)[O-] ⇌ CN(C)CN=Cc1ccc(N)c([N+](=O)[O-])c1 + water, O: -136.0
- CC(C)(C)CCCCCO + methane, C ⇌ isobutane, CC(C)C + CCCCCCO: 17.9
- CC(C)(C)CCCCCO ⇌ C=CCCCC(C)(C)C + water, O: 33.9
- CC(C)(C)CCCCCO + chlorine, ClCl ⇌ CC(C)(C)C(Cl)CCCCO + hydrogen chloride, Cl: -129.8
- CC(C)(C)CCCCCO + chlorine, ClCl ⇌ CC(C)(C)CCCC(Cl)CO + hydrogen chloride, Cl: -138.5
- CC(C)(C)CCCCCO + methane, C ⇌ CCCCCC(C)(C)C + methanol, CO: 23.0
- CC(C)(C)CCCCCO ⇌ CC(C)(C)CCCCC=O + hydrogen, [H][H]: 67.3
- CC(C)c1cnc2cccc(F)c2c1NCc1ccccc1 + chlorine, ClCl ⇌ CC(C)(Cl)c1cnc2cccc(F)c2c1NCc1ccccc1 + hydrogen chloride, Cl: -117.4
- CC(C)c1cnc2cccc(F)c2c1NCc1ccccc1 + nitric acid, O[N+](=O)[O-] ⇌ CC(C)c1cnc2c([N+](=O)[O-])ccc(F)c2c1NCc1ccccc1 + water, O: -94.0
- CC(C)c1cnc2cccc(F)c2c1NCc1ccccc1 + methane, C ⇌ CNc1c(C(C)C)cnc2cccc(F)c12 + toluene, Cc1ccccc1: 23.5
- CC(C)c1cnc2cccc(F)c2c1NCc1ccccc1 + chlorine, ClCl ⇌ CC(CCl)c1cnc2cccc(F)c2c1NCc1ccccc1 + hydrogen chloride, Cl: -118.0
- CC(C)c1cnc2cccc(F)c2c1NCc1ccccc1 + nitric acid, O[N+](=O)[O-] ⇌ CC(C)c1cnc2cc([N+](=O)[O-])cc(F)c2c1NCc1ccccc1 + water, O: -122.7
- CC(C)c1cnc2cccc(F)c2c1NCc1ccccc1 + chlorine, ClCl ⇌ CC(C)c1cnc2ccc(Cl)c(F)c2c1NCc1ccccc1 + hydrogen chloride, Cl: -112.3
- CC(C)c1cnc2cccc(F)c2c1NCc1ccccc1 + chlorine, ClCl ⇌ CC(C)c1cnc2cccc(F)c2c1NCc1ccccc1Cl + hydrogen chloride, Cl: -123.6
- CN(C)CC#CC[N+](=O)[O-] + methane, C ⇌ C#CCN(C)C + CC[N+](=O)[O-]: 7.1
- CN(C)CC#CC[N+](=O)[O-] + 3 hydrogen, [H][H] ⇌ CN(C)CC#CCN + 2 water, O: -443.8
- CN(C)CC#CC[N+](=O)[O-] + hydrogen, [H][H] ⇌ CN(C)CC=CC[N+](=O)[O-]: -180.1
- CN(C)CC#CC[N+](=O)[O-] + methane, C ⇌ CC#CC[N+](=O)[O-] + trimethylamine, CN(C)C: 12.5
- CN(C)CC#CC[N+](=O)[O-] + chlorine, ClCl ⇌ CN(C)CC#CC(Cl)[N+](=O)[O-] + hydrogen chloride, Cl: -92.3
- CN(C)CC#CC[N+](=O)[O-] + chlorine, ClCl ⇌ CN(C)C(Cl)C#CC[N+](=O)[O-] + hydrogen chloride, Cl: -132.8
- C=CC=CC(OC=C)C(C)(C)C + hydrogen chloride, Cl ⇌ C=COC(C=CCCCl)C(C)(C)C: -45.9
- C=CC=CC(OC=C)C(C)(C)C + hydrogen chloride, Cl ⇌ C=COC(C=CC(C)Cl)C(C)(C)C: -55.1
- C=CC=CC(OC=C)C(C)(C)C + chlorine, ClCl ⇌ C=CC=CC(Cl)(OC=C)C(C)(C)C + hydrogen chloride, Cl: -127.6
- C=CC=CC(OC=C)C(C)(C)C + hydrogen, [H][H] ⇌ C=CCCC(OC=C)C(C)(C)C: -99.9
- C=CC=CC(OC=C)C(C)(C)C + water, O ⇌ C=COC(C=CCCO)C(C)(C)C: -26.6
- C=CC=CC(OC=C)C(C)(C)C + 1,3-butadiene, C=CC=C ⇌ C=CC=CC(OC1CC=CCC1)C(C)(C)C: -161.6
- C=CC=CC(OC=C)C(C)(C)C + ethylene, C=C ⇌ C=COC(C1C=CCCC1)C(C)(C)C: -148.2
- C=CC=CC(OC=C)C(C)(C)C + chlorine, ClCl ⇌ C=CC=CC(OC=C)C(C)(C)CCl + hydrogen chloride, Cl: -121.8
- CN(c1ccc2ncccc2c1)c1c[nH]cn1 + chlorine, ClCl ⇌ CN(c1c[nH]cn1)c1ccc2ncccc2c1Cl + hydrogen chloride, Cl: -109.4
- CN(c1ccc2ncccc2c1)c1c[nH]cn1 + nitric acid, O[N+](=O)[O-] ⇌ CN(c1c[nH]cn1)c1ccc2ncccc2c1[N+](=O)[O-] + water, O: -98.9
- CN(c1ccc2ncccc2c1)c1c[nH]cn1 + chlorine, ClCl ⇌ ClCN(c1ccc2ncccc2c1)c1c[nH]cn1 + hydrogen chloride, Cl: -136.9
- CN(c1ccc2ncccc2c1)c1c[nH]cn1 + chlorine, ClCl ⇌ CN(c1ccc2ncc(Cl)cc2c1)c1c[nH]cn1 + hydrogen chloride, Cl: -121.3
- CN(c1ccc2ncccc2c1)c1c[nH]cn1 + nitric acid, O[N+](=O)[O-] ⇌ CN(c1ccc2ncc([N+](=O)[O-])cc2c1)c1c[nH]cn1 + water, O: -123.4